Conformers, computed (isolated molecules, atoms numbered as in the SMILES, hydrogens last, machine-learned potential, ±0.4 kJ/mol)

COc1ccc(CC(=N)O)cc1

| conformer | shape | ΔE (kJ/mol) |
| --- | --- | --- |
| 1 | C1-O2-C3-C4 -178°; C5-C6-C7-C8 85°; C6-C7-C8-N9 1°; C7-C8-O10-H21 -180° | 0.00 |
| 2 | C1-O2-C3-C4 1°; C5-C6-C7-C8 -82°; C6-C7-C8-N9 112°; C7-C8-O10-H21 178° | 8.03 |
| 3 | C1-O2-C3-C4 -1°; C5-C6-C7-C8 68°; C6-C7-C8-N9 -135°; C7-C8-O10-H21 -13° | 14.42 |

C[Si](C)(C)N1CCC[C@@H](/C(=N\O)NCC2CCCCC2)[C@@H]1B(O)O

| conformer | shape | ΔE (kJ/mol) |
| --- | --- | --- |
| 1 | C1-Si2-N5-C6 152°; C8-C9-C10-N11 -132°; C10-N11-O12-H41 178°; C9-C10-N13-C14 -174°; C10-N13-C14-C15 72°; Si2 on N5 axial; C10 on C9 equatorial; B22 on C21 equatorial; C14 on C15 equatorial; hydrogen bond O24-H···N11 2.17 Å | 0.00 |
| 2 | C1-Si2-N5-C6 154°; C8-C9-C10-N11 -135°; C10-N11-O12-H41 177°; C9-C10-N13-C14 -179°; C10-N13-C14-C15 96°; Si2 on N5 axial; C10 on C9 equatorial; B22 on C21 equatorial; C14 on C15 equatorial; hydrogen bond O23-H···N11 2.13 Å | 5.14 |
| 3 | C1-Si2-N5-C6 -163°; C8-C9-C10-N11 75°; C10-N11-O12-H41 -168°; C9-C10-N13-C14 170°; C10-N13-C14-C15 -72°; Si2 on N5 equatorial; C10 on C9 equatorial; B22 on C21 equatorial; C14 on C15 axial; hydrogen bond O23-H···O12 2.21 Å | 20.68 |
| 4 | C1-Si2-N5-C6 -27°; C8-C9-C10-N11 -129°; C10-N11-O12-H41 179°; C9-C10-N13-C14 -173°; C10-N13-C14-C15 72°; hydrogen bond O23-H···O12 1.85 Å | 23.98 |

C[Si](C)(C)N1CCC[C@@H](/C(=N\O)NCC2CCCCC2)[C@H]1B(O)O

| conformer | shape | ΔE (kJ/mol) |
| --- | --- | --- |
| 1 | C1-Si2-N5-C6 60°; C8-C9-C10-N11 -167°; C10-N11-O12-H41 174°; C9-C10-N13-C14 -176°; C10-N13-C14-C15 72° | 0.00 |
| 2 | C1-Si2-N5-C6 61°; C8-C9-C10-N11 115°; C10-N11-O12-H41 177°; C9-C10-N13-C14 -167°; C10-N13-C14-C15 94°; Si2 on N5 equatorial; C10 on C9 equatorial; B22 on C21 axial; C14 on C15 equatorial | 11.70 |
| 3 | C1-Si2-N5-C6 -69°; C8-C9-C10-N11 -139°; C10-N11-O12-H41 -13°; C9-C10-N13-C14 -175°; C10-N13-C14-C15 91°; Si2 on N5 equatorial; C10 on C9 equatorial; B22 on C21 axial; C14 on C15 equatorial | 24.53 |
| 4 | C1-Si2-N5-C6 35°; C8-C9-C10-N11 57°; C10-N11-O12-H41 176°; C9-C10-N13-C14 173°; C10-N13-C14-C15 176° | 27.62 |

FC(F)(F)OC[C@@H]1CCNC1

| conformer | shape | ΔE (kJ/mol) |
| --- | --- | --- |
| 1 | F1-C2-O5-C6 179°; C2-O5-C6-C7 178°; O5-C6-C7-C8 178° | 0.00 |
| 2 | F1-C2-O5-C6 61°; C2-O5-C6-C7 -174°; O5-C6-C7-C8 55° | 0.72 |
| 3 | F1-C2-O5-C6 179°; C2-O5-C6-C7 179°; O5-C6-C7-C8 -69° | 1.43 |
| 4 | F1-C2-O5-C6 -176°; C2-O5-C6-C7 102°; O5-C6-C7-C8 173° | 4.58 |
| 5 | F1-C2-O5-C6 175°; C2-O5-C6-C7 -102°; O5-C6-C7-C8 -63° | 5.00 |